**Vibrations (computed, isolated molecules, harmonic)**

**COc1ccc(C(=O)CC(=O)OC(F)(F)F)cc1, C11H9F3O4**

Frequencies (harmonic, cm-1): 10, 29, 44, 62, 76, 108, 114, 133, 165, 187, 242, 276, 300, 323, 350, 384, 423, 435, 463, 482, 511, 521, 566, 589, 616, 639, 647, 670, 732, 741, 805, 826, 833, 863, 863, 958, 969, 982, 1002, 1025, 1056, 1080, 1132, 1152, 1182, 1190, 1209, 1215, 1267, 1270, 1294, 1298, 1307, 1326, 1340, 1360, 1456, 1466, 1481, 1508, 1516, 1555, 1623, 1657, 1740, 1852, 3029, 3087, 3102, 3152, 3166, 3199, 3203, 3217, 3228
Zero-point energy: 502 kJ/mol
Entropy at 298.15 K (vibrations below 60 cm^-1 counted as 60): 543.8 J/(mol K)
Rotational constants (GHz): 0.668, 0.226, 0.202

**COc1ccc(C(=O)CC(=O)[N+](=O)[O-])cc1, C10H9NO5**

Frequencies (harmonic, cm-1): 21, 38, 50, 72, 85, 106, 132, 161, 226, 240, 292, 308, 324, 383, 404, 423, 436, 488, 514, 521, 583, 598, 639, 648, 698, 736, 813, 831, 843, 846, 864, 950, 977, 993, 1013, 1032, 1076, 1097, 1135, 1182, 1190, 1213, 1229, 1251, 1306, 1334, 1345, 1361, 1366, 1444, 1453, 1482, 1509, 1516, 1557, 1623, 1631, 1653, 1729, 1900, 3031, 3082, 3104, 3144, 3167, 3193, 3206, 3214, 3227
Zero-point energy: 480 kJ/mol
Entropy at 298.15 K (vibrations below 60 cm^-1 counted as 60): 513.0 J/(mol K)
Rotational constants (GHz): 1.741, 0.209, 0.204

**CP(C)C(=O)CC(=O)Br, C5H8BrO2P**

Frequencies (harmonic, cm-1): 26, 43, 79, 129, 150, 183, 188, 213, 216, 255, 345, 362, 432, 466, 556, 615, 690, 744, 797, 834, 885, 912, 937, 971, 973, 1071, 1211, 1307, 1321, 1336, 1438, 1464, 1467, 1479, 1481, 1719, 1852, 3039, 3045, 3064, 3120, 3126, 3136, 3138, 3148
Zero-point energy: 323 kJ/mol
Entropy at 298.15 K (vibrations below 60 cm^-1 counted as 60): 454.1 J/(mol K)
Rotational constants (GHz): 2.253, 0.413, 0.389

**CP(C)C(=O)CC(=O)C#N, C6H8NO2P**

Frequencies (harmonic, cm-1): 32, 35, 70, 103, 140, 150, 196, 200, 211, 247, 261, 294, 412, 430, 523, 592, 604, 687, 731, 744, 830, 840, 884, 902, 946, 971, 1028, 1114, 1245, 1312, 1321, 1336, 1445, 1464, 1466, 1479, 1481, 1712, 1773, 2270, 3036, 3045, 3051, 3116, 3126, 3133, 3136, 3149
Zero-point energy: 343 kJ/mol
Entropy at 298.15 K (vibrations below 60 cm^-1 counted as 60): 460.3 J/(mol K)
Rotational constants (GHz): 2.187, 0.611, 0.563

**CP(C)C(=O)CC(=O)C(N)=O, C6H10NO3P**

Frequencies (harmonic, cm-1): 26, 54, 70, 76, 124, 152, 170, 196, 211, 246, 265, 288, 328, 375, 412, 440, 504, 541, 576, 632, 687, 717, 737, 742, 830, 840, 887, 925, 944, 975, 1038, 1094, 1131, 1219, 1307, 1319, 1333, 1411, 1441, 1464, 1467, 1476, 1485, 1607, 1704, 1766, 1788, 3041, 3044, 3074, 3127, 3135, 3135, 3145, 3149, 3598, 3741
Zero-point energy: 420 kJ/mol
Entropy at 298.15 K (vibrations below 60 cm^-1 counted as 60): 481.2 J/(mol K)
Rotational constants (GHz): 1.740, 0.584, 0.546

**CP(C)C(=O)CC(=O)S(C)(=O)=O, C6H11O4PS**

Frequencies (harmonic, cm-1): 15, 28, 61, 86, 122, 158, 168, 174, 194, 196, 208, 226, 245, 278, 301, 330, 387, 428, 457, 516, 532, 571, 636, 689, 740, 777, 803, 838, 882, 916, 938, 974, 975, 982, 1028, 1078, 1163, 1221, 1296, 1320, 1334, 1346, 1366, 1443, 1451, 1465, 1465, 1468, 1478, 1486, 1700, 1810, 3040, 3044, 3061, 3071, 3128, 3133, 3135, 3142, 3149, 3170, 3183
Zero-point energy: 449 kJ/mol
Entropy at 298.15 K (vibrations below 60 cm^-1 counted as 60): 512.2 J/(mol K)
Rotational constants (GHz): 1.305, 0.458, 0.434